Geometry and vibrations, computed (isolated molecules, Å, at the energy minimum)

CBBr, CH4BBr:

7
CH4BBr
H -0.804 0.865 -0.972
Br -0.169 -1.485 1.863
C -0.032 0.703 -0.215
H -0.241 1.330 0.647
H 0.901 1.031 -0.680
H 0.282 -1.632 -0.735
B 0.063 -0.812 0.093

Harmonic vibrations (cm^-1): 28, 282, 598, 635, 854, 911, 1039, 1148, 1337, 1459, 1465, 2670, 3021, 3080, 3146
Zero-point energy: 31.0 kcal/mol
Entropy at 298.15 K (vibrations below 60 cm^-1 counted as 60): 297.9 J/(mol K)
Rotational constants (GHz): 40.358, 3.619, 3.389

CBC, C2H7B:

10
C2H7B
C 0.844 0.372 1.025
H 1.783 0.923 1.014
B 0.016 0.506 -0.290
H 0.049 1.544 -0.885
H 0.232 0.848 1.804
C -0.853 -0.656 -0.862
H -1.078 -1.447 -0.148
H -1.768 -0.325 -1.350
H -0.244 -1.110 -1.656
H 1.019 -0.654 1.348

Harmonic vibrations (cm^-1): 99, 110, 335, 558, 608, 793, 800, 986, 1048, 1070, 1229, 1324, 1346, 1448, 1454, 1479, 1485, 2582, 2994, 2995, 3080, 3081, 3126, 3128
Zero-point energy: 53.1 kcal/mol
Entropy at 298.15 K (vibrations below 60 cm^-1 counted as 60): 285.3 J/(mol K)
Rotational constants (GHz): 36.826, 7.582, 6.799

CBC(C)(C)C, C5H13B:

19
C5H13B
H -2.637 1.257 1.327
H 1.926 0.753 -1.126
H -1.780 -1.127 0.614
H 1.577 -1.709 -1.158
B -1.187 -0.121 0.340
C 0.514 -1.554 -0.956
H -1.275 2.119 0.568
H 0.708 -1.295 1.771
H 0.802 1.835 -0.307
H -2.517 1.360 -0.409
C 0.871 0.917 -0.891
C 1.058 -0.432 1.204
H 0.137 -2.431 -0.429
C -1.920 1.245 0.507
H 0.344 1.079 -1.833
H 0.956 0.456 1.831
C 0.302 -0.282 -0.135
H 2.122 -0.574 1.000
H 0.001 -1.496 -1.917

Harmonic vibrations (cm^-1): 43, 80, 191, 235, 253, 259, 281, 328, 367, 376, 459, 571, 690, 834, 902, 941, 957, 960, 964, 1001, 1043, 1060, 1172, 1208, 1254, 1311, 1349, 1390, 1400, 1426, 1447, 1478, 1489, 1491, 1492, 1510, 1513, 1524, 2568, 2993, 3011, 3013, 3018, 3082, 3083, 3084, 3086, 3097, 3104, 3106, 3132
Zero-point energy: 106.7 kcal/mol
Entropy at 298.15 K (vibrations below 60 cm^-1 counted as 60): 375.8 J/(mol K)
Rotational constants (GHz): 4.401, 2.419, 2.357

CBC(C)=O, C3H7BO:

12
C3H7BO
H -0.175 -2.486 -1.337
H -0.396 0.100 -2.014
C -0.622 0.634 0.275
C 0.278 -1.765 -0.658
O -1.807 0.429 0.525
H -0.410 2.119 1.794
H 0.171 -2.111 0.368
H 1.350 -1.767 -0.897
B -0.221 -0.312 -0.909
H 0.587 2.382 0.337
C 0.193 1.637 1.029
H 1.051 1.140 1.486

Harmonic vibrations (cm^-1): 77, 82, 124, 157, 222, 417, 536, 622, 710, 843, 899, 961, 1016, 1053, 1146, 1313, 1341, 1398, 1452, 1466, 1477, 1484, 1687, 2623, 3004, 3034, 3089, 3107, 3136, 3147
Zero-point energy: 59.5 kcal/mol
Entropy at 298.15 K (vibrations below 60 cm^-1 counted as 60): 346.5 J/(mol K)
Rotational constants (GHz): 8.691, 3.351, 2.769

CBC(C)C, C4H11B:

16
C4H11B
B 0.187 -0.968 -0.323
H -2.071 1.696 0.314
H -1.906 0.745 -1.163
H -2.496 -0.014 0.311
H 0.707 -2.699 0.812
H 0.335 2.422 0.126
H 1.774 -1.361 1.211
H 1.986 -2.291 -0.296
C 1.259 -1.851 0.385
H -0.221 -1.295 -1.403
H -0.243 0.360 1.382
C -1.788 0.717 -0.078
H 0.566 1.484 -1.346
H 1.649 1.249 0.030
C 0.614 1.439 -0.256
C -0.351 0.366 0.293

Harmonic vibrations (cm^-1): 69, 105, 194, 219, 224, 288, 323, 437, 586, 750, 875, 885, 931, 946, 982, 1023, 1089, 1118, 1166, 1210, 1305, 1328, 1376, 1398, 1418, 1451, 1480, 1494, 1501, 1513, 1517, 2568, 2998, 3020, 3021, 3023, 3078, 3092, 3094, 3102, 3104, 3122
Zero-point energy: 89.2 kcal/mol
Entropy at 298.15 K (vibrations below 60 cm^-1 counted as 60): 351.0 J/(mol K)
Rotational constants (GHz): 7.604, 3.096, 2.480